Calculated effects of one substituent (gas phase, 298.15 K, ±0.6 kcal/mol)

Addition of methanol to the carbonyl group with CO

substituent: molecule, product, reaction enthalpy (kcal/mol)
- carboxy: CS(=O)(=O)CC(=O)C(=O)O, COC(O)(CS(C)(=O)=O)C(=O)O, -16.9
- propargyl: C#CCC(=O)CS(C)(=O)=O, C#CCC(O)(CS(C)(=O)=O)OC, -14.4
- chloromethyl: CS(=O)(=O)CC(=O)CCl, COC(O)(CCl)CS(C)(=O)=O, -13.3
- phenyl: CS(=O)(=O)CC(=O)c1ccccc1, COC(O)(CS(C)(=O)=O)c1ccccc1, -12.1
- 4-methylphenyl: Cc1ccc(C(=O)CS(C)(=O)=O)cc1, COC(O)(CS(C)(=O)=O)c1ccc(C)cc1, -11.6

Bond dissociation enthalpy

substituent: molecule, product, bond dissociation enthalpy (kcal/mol)
- dimethylamino: CN(C)c1cccnc1C1CC1, CN(C)c1[c]ccnc1C1CC1 + [H], 111.4
- ethyl: CCc1cccnc1C1CC1, CCc1[c]ccnc1C1CC1 + [H], 111.7
- vinyl: C=Cc1cccnc1C1CC1, C=Cc1[c]ccnc1C1CC1 + [H], 111.8
- hydroxy: Oc1cccnc1C1CC1, Oc1[c]ccnc1C1CC1 + [H], 112.4
- methylthio: CSc1cccnc1C1CC1, CSc1[c]ccnc1C1CC1 + [H], 112.6

Deprotonation enthalpy

substituent: molecule, product, deprotonation enthalpy (kcal/mol)
- cyano: CS(=O)(=O)c1nc2ccc(C#N)cc2[nH]1, CS(=O)(=O)c1nc2ccc(C#N)cc2[n-]1, 316.4
- acetoxy: CC(=O)Oc1ccc2nc(S(C)(=O)=O)[nH]c2c1, CC(=O)Oc1ccc2nc(S(C)(=O)=O)[n-]c2c1, 324.0
- H: CS(=O)(=O)c1nc2ccccc2[nH]1, CS(=O)(=O)c1nc2ccccc2[n-]1, 327.8
- methoxy: COc1ccc2nc(S(C)(=O)=O)[nH]c2c1, COc1ccc2nc(S(C)(=O)=O)[n-]c2c1, 328.5
- dimethylamino: CN(C)c1ccc2nc(S(C)(=O)=O)[nH]c2c1, CN(C)c1ccc2nc(S(C)(=O)=O)[n-]c2c1, 330.2